Bracelet cut from silicon, H20Si14, heated, 1.5 ps at each temperature, computed

temperature (K),bonds left from before heating,pieces,outcome
300,100%,1,holds its shape
700,100%,1,holds its shape
1100,100%,1,holds its shape
1600,100%,1,holds its shape
2200,92%,2,loses a piece

Pieces at the end of 2200 K: H19Si14 and H

Relaxed (Å):
Si 5.45 0.01 0.00
Si 6.80 -1.34 -1.34
Si 6.80 1.35 1.35
Si 8.16 -2.69 0.00
Si 8.15 0.01 -2.69
Si 8.16 0.01 2.70
Si 8.15 2.71 0.01
Si 9.51 -1.34 1.35
Si 9.49 1.36 -1.34
Si 9.49 1.35 4.05
Si 9.49 4.06 1.36
Si 10.85 0.02 0.01
Si 10.84 2.71 2.71
Si 12.20 1.37 1.36
H 4.60 0.86 -0.86
H 4.58 -0.83 0.85
H 5.95 -2.20 -2.19
H 5.96 2.21 2.23
H 9.01 -3.55 -0.86
H 7.32 -3.56 0.85
H 9.00 -0.84 -3.55
H 7.30 0.85 -3.56
H 7.29 -0.87 3.53
H 7.28 3.55 -0.85
H 10.38 -2.17 2.21
H 10.35 2.23 -2.19
H 8.64 2.20 4.92
H 10.34 0.51 4.93
H 8.64 4.92 2.22
H 10.35 4.93 0.52
H 11.69 -0.84 -0.86
H 11.69 3.56 3.57
H 13.06 0.51 2.21
H 13.07 2.22 0.52

Car cut from table salt, Na34Cl34, heated, 1.5 ps at each temperature

| temperature (K) | bonds left from before heating | pieces | outcome |
| --- | --- | --- | --- |
| 300 | 98% | 1 | bends but holds |
| 700 | 92% | 1 | bends but holds |
| 1100 | 77% | 1 | rearranges |
| 1600 | 50% | 1 | loses its order and draws into a ball |
| 2200 | 32% | 1 | loses its order and draws into a ball |

Skateboard cut from germanium, Ge63H78, heated, 1.5 ps at each temperature

temperature (K),bonds left from before heating,pieces,outcome
300,100%,1,holds its shape
700,100%,1,holds its shape
1100,100%,1,holds its shape
1600,100%,1,holds its shape
2200,94%,2,loses a piece

Pieces at the end of 2200 K: Ge63H76 and H2 (hydrogen)

Starfish cut from cubic boron nitride, B8H24N8, heated, 1.5 ps at each temperature

temperature (K)	bonds left from before heating	pieces	outcome
300	100%	1	holds its shape
700	100%	1	holds its shape
1100	100%	1	holds its shape
1600	100%	1	holds its shape
2200	89%	2	loses a piece

Pieces at the end of 2200 K: B7H21N8 and BH3

Stick-man cut from silver, Ag38

Root-mean-square spreads of the atoms along three axes (Å): as cut 6.8 × 2.8 × 1.2, relaxed 3.7 × 2.1 × 1.6

Energy released: 18.8 eV, error not measured

As cut (Å):
Ag (-6.07, -0.01, 6.09); Ag (-4.07, -2.02, -6.09); Ag (-4.05, -0.01, -8.09); Ag (-4.09, 0.01, -4.03); Ag (-4.07, -0.01, 8.16); Ag (-2.01, -2.04, -4.07); Ag (-2.01, 0.00, -6.07); Ag (-2.04, 0.00, -2.05); Ag (-2.02, -0.05, 6.07); Ag (-2.05, 0.03, 10.14); Ag (-2.06, 2.03, -4.04); Ag (-0.03, -2.06, -2.05); Ag (0.00, -2.02, 2.04); Ag (-0.02, -2.04, 6.08); Ag (0.03, -2.03, 10.16); Ag (-0.05, -2.03, 14.20); Ag (-0.01, 0.01, -4.09); Ag (-0.02, 0.01, 0.00); Ag (-0.01, -0.02, 4.05); Ag (-0.03, -0.00, 8.10); Ag (0.00, -0.01, 12.19); Ag (-0.00, 2.05, 2.05); Ag (0.00, 2.00, 6.06); Ag (0.00, 2.01, 10.15); Ag (2.01, -2.02, 0.02); Ag (2.01, -2.06, 12.18); Ag (2.02, 0.01, -2.00); Ag (2.01, -0.02, 2.02); Ag (2.05, 0.01, 6.08); Ag (2.04, 0.04, 10.13); Ag (2.05, 0.04, 14.16); Ag (2.02, 2.05, 12.17); Ag (4.12, -2.01, -6.10); Ag (4.06, -0.01, -8.10); Ag (4.08, 0.01, -4.06); Ag (4.08, 0.02, 8.13); Ag (6.09, -0.02, -6.05); Ag (6.07, 0.03, 6.05)

Relaxed (Å):
Ag -3.72 -2.12 3.23
Ag -1.72 -0.55 -3.94
Ag -0.92 1.45 -2.25
Ag -3.24 -0.02 -1.52
Ag -3.63 -0.19 5.30
Ag -0.92 -1.38 -1.49
Ag 0.98 -0.38 -3.25
Ag -2.57 -1.71 0.74
Ag -1.78 -2.15 5.23
Ag -2.02 -0.71 7.69
Ag -1.47 0.86 0.43
Ag -0.60 -3.69 -0.01
Ag -1.11 -3.11 2.72
Ag 0.69 -3.64 4.86
Ag 0.42 -1.60 6.79
Ag 0.16 -1.11 9.50
Ag 1.69 -2.17 -1.22
Ag 0.31 -1.43 1.11
Ag -1.89 -0.08 3.02
Ag -1.05 0.73 5.55
Ag 0.15 1.11 7.98
Ag 0.66 1.04 2.18
Ag -0.97 2.61 3.62
Ag 0.44 3.07 5.99
Ag 2.31 -2.67 2.71
Ag 2.60 -0.49 7.98
Ag 3.11 -0.87 0.72
Ag 3.04 0.09 3.27
Ag 2.05 2.77 3.72
Ag 1.87 0.79 5.64
Ag 1.90 1.01 10.13
Ag 2.55 2.39 7.78
Ag 1.15 0.72 -0.55
Ag 1.78 2.22 -2.68
Ag 3.04 1.92 1.08
Ag 2.83 -1.82 5.40
Ag 3.40 0.06 -1.87
Ag 0.53 -1.07 3.99

Windmill cut from gold, Au38

Root-mean-square spreads of the atoms along three axes (Å): as cut 5.1 × 3.6 × 1.2, relaxed 3.7 × 2.8 × 1.4

Energy released: 20.7 eV, error not measured

As cut (Å):
Au (-10.10, 0.02, -1.99); Au (-8.08, -2.01, -2.06); Au (-8.05, -0.02, -0.00); Au (-8.09, 2.03, -2.03); Au (-6.05, -2.03, 0.02); Au (-6.06, -0.02, -2.05); Au (-4.03, 0.01, -0.01); Au (-4.06, -0.01, 8.10); Au (-2.04, -2.00, -8.11); Au (-2.00, -2.03, -4.03); Au (-2.03, -2.02, -0.01); Au (-2.01, -2.03, 4.03); Au (-2.03, -2.02, 8.06); Au (-2.05, -0.02, -10.10); Au (-2.03, 0.01, -6.07); Au (-2.02, 0.01, -2.03); Au (-2.01, 0.01, 2.04); Au (-2.01, 0.00, 6.09); Au (-2.05, 0.02, 10.10); Au (0.01, -2.02, -10.15); Au (-0.01, -2.00, -6.08); Au (0.02, -2.03, -2.05); Au (0.05, -2.06, 2.01); Au (-0.02, 0.02, -8.10); Au (-0.00, 0.03, -4.07); Au (0.01, 0.01, 0.00); Au (-0.01, -0.01, 4.03); Au (2.03, -2.06, -8.09); Au (2.02, -1.99, -4.06); Au (2.04, -2.00, 0.00); Au (2.05, 0.01, -6.07); Au (2.01, 0.03, -1.97); Au (2.03, 0.02, 2.02); Au (2.03, 2.01, -8.06); Au (4.08, -2.02, 1.98); Au (4.03, 0.02, -8.10); Au (4.05, -0.00, 4.06); Au (6.10, 0.00, 2.02)

Relaxed (Å):
Au (-7.40, 0.44, -4.02); Au (-6.85, -1.76, -2.59); Au (-5.95, 0.81, -1.73); Au (-5.41, 2.19, -4.09); Au (-4.73, -1.54, -1.01); Au (-4.73, -0.57, -3.85); Au (-4.10, 0.90, 0.20); Au (-1.36, -2.14, 5.40); Au (-2.61, -1.29, -5.32); Au (-2.59, -1.76, -2.67); Au (-2.29, -1.33, 0.07); Au (-2.17, -2.01, 2.71); Au (0.31, -3.31, 3.58); Au (-2.35, 0.44, -7.39); Au (-2.95, 1.45, -4.93); Au (-3.41, 1.79, -2.29); Au (-2.24, 0.75, 2.07); Au (-2.81, -0.11, 4.58); Au (0.27, -4.02, 6.10); Au (-0.30, -1.23, -6.76); Au (-0.38, -2.33, -4.19); Au (-0.21, -2.14, -1.53); Au (-0.29, -2.93, 1.01); Au (-0.40, 1.40, -5.77); Au (-0.84, 1.72, -3.11); Au (-1.46, 1.43, -0.48); Au (-0.19, -0.25, 3.74); Au (1.89, -2.14, -5.54); Au (2.12, -1.64, -2.86); Au (2.11, -1.61, -0.14); Au (1.56, 0.86, -4.04); Au (0.93, 0.49, -1.47); Au (0.31, 0.19, 1.13); Au (1.97, 0.37, -6.67); Au (2.18, -3.69, 1.68); Au (3.80, -0.50, -4.67); Au (2.06, -1.09, 2.70); Au (4.24, -1.98, 1.46)